## Proton affinities, calculated (isolated molecules, 298.15 K, ±2 kJ/mol)

### OC(CS)CC(F)(F)F

ion formed: atom, proton affinity (kJ/mol)
OC(C[SH2+])CC(F)(F)F: S, 789
[OH2+]C(CS)CC(F)(F)F: O, 788

### OC(CS)CS

[OH2+]C(CS)CS: O, 804
OC(CS)C[SH2+]: S, 804

### OCCC(O)CCl

OCCC([OH2+])CCl: O, 853
OC(CCl)CC[OH2+]: O, 847

### [N-]=[N+]=NCC(O)CCO

[N-]=[N+]=NCC([OH2+])CCO: O, 868
[N-]=[N+]=NCC(O)CC[OH2+]: O, 863

### C#CCC(=NC)OC

C#CCC(=[NH+]C)OC: N, 967
C#CCC(=NC)[OH+]C: O, 781

### C#CCN=C(C)OC

C#CC[NH+]=C(C)OC: N, 952
C#CCN=C(C)[OH+]C: O, 777

### C=C(C)CN=C(C)OC

C=C(C)C[NH+]=C(C)OC: N, 967
C=C(C)CN=C(C)[OH+]C: O, 788

### C=CCC(=NCF)OC

C=CCC(=[NH+]CF)OC: N, 942
C=CCC(=NCF)[OH+]C: O, 787

### C=CCCC(=NC)OC

C=CCCC(=[NH+]C)OC: N, 983
C=CCCC(=NC)[OH+]C: O, 799

### CC#CCN=C(C)OC

CC#CC[NH+]=C(C)OC: N, 963
CC#CCN=C(C)[OH+]C: O, 811

### CCCN=C(C)OC

CCC[NH+]=C(C)OC: N, 972
CCCN=C(C)[OH+]C: O, 794

### CCN=C(C)OC

CC[NH+]=C(C)OC: N, 970